Conformers of O=C(S)CF, calculated (isolated molecules, atoms numbered as in the SMILES, hydrogens last, machine-learned potential, ±0.4 kJ/mol)

| conformer | shape | ΔE (kJ/mol) |
| --- | --- | --- |
| 1 | O1-C2-S3-H6 0°; O1-C2-C4-F5 180° | 0.0 |
| 2 | O1-C2-S3-H6 -180°; O1-C2-C4-F5 179° | 1.5 |
| 3 | O1-C2-S3-H6 0°; O1-C2-C4-F5 1° | 9.8 |
| 4 | O1-C2-S3-H6 -179°; O1-C2-C4-F5 -1° | 12.2 |